Bonds broken and formed (calculated, isolated molecules, 298.15 K, bond dissociation enthalpies in kcal/mol, ±0.5 kcal/mol)

O=[N+]([O-])CCCCC[N+](=O)[O-] + ClCl → O=[N+]([O-])CCCC(Cl)C[N+](=O)[O-] + Cl
Broken: C-H in O=[N+]([O-])CCCCC[N+](=O)[O-] 99.1, Cl-Cl in ClCl 57.8
Formed: C-Cl in O=[N+]([O-])CCCC(Cl)C[N+](=O)[O-] 82.0, H-Cl in Cl 103.0
ΔH = 156.9 - 185.0 = -28.1 kcal/mol

CSCC(C)CO + S → OCS + CCCSC
Broken: C-C in CSCC(C)CO 85.3, S-H in S 90.9
Formed: C-S in OCS 72.8, C-H in CCCSC 97.2
ΔH = 176.2 - 170.0 = 6.2 kcal/mol